Bond strengths of CC(=O)NCOC(=O)C(N)C(C)=O (computed, gas phase, 298.15 K, some bonds left out, from a machine-learned potential, ±0.02 eV):

bond: radicals formed | bond dissociation enthalpy (eV)
- N-H: CC(=O)[N]COC(=O)C(N)C(C)=O + [H] | 4.792
- N-H: CC(=O)NCOC(=O)C([NH])C(C)=O + [H] | 4.462
- C-O: CC(=O)NC[O] + CC(=O)C(N)[C]=O | 4.431
- C-N: CC([NH])=O + [CH2]OC(=O)C(N)C(C)=O | 4.348
- C-H: CC(=O)N[CH]OC(=O)C(N)C(C)=O + [H] | 4.315
- C-N: C[C]=O + CC(=O)C(N)C(=O)OC[NH] | 4.305
- C-H: [CH2]C(=O)NCOC(=O)C(N)C(C)=O + [H] | 4.263
- C-H: [CH2]C(=O)C(N)C(=O)OCNC(C)=O + [H] | 4.159
- C-C: [CH3] + CC(=O)C(N)C(=O)OCN[C]=O | 3.901
- C-C: CC(=O)NCOC(=O)C(N)[C]=O + [CH3] | 3.753
- C-N: CC(=O)[CH]C(=O)OCNC(C)=O + [NH2] | 3.620
- C-H: CC(=O)NCOC(=O)[C](N)C(C)=O + [H] | 3.079
- C-C: CC(=O)NCOC(=O)[CH]N + C[C]=O | 2.732